# Calculated conformers of CC(=O)Nc1cccc(S(=O)(=O)NCN(C)C)c1 (isolated molecules, atoms numbered as in the SMILES, hydrogens last, ±0.4 kJ/mol)

{"conformer": "1", "shape": "C1-C2-N4-C5 179°; C2-N4-C5-C6 6°; C8-C9-S10-O11 28°; C9-S10-N13-C14 74°; S10-N13-C14-N15 122°", "relative_energy_kj_per_mol": 0.0}
{"conformer": "2", "shape": "C1-C2-N4-C5 -176°; C2-N4-C5-C6 2°; C8-C9-S10-O11 29°; C9-S10-N13-C14 61°; S10-N13-C14-N15 165°", "relative_energy_kj_per_mol": 1.6}
{"conformer": "3", "shape": "C1-C2-N4-C5 175°; C2-N4-C5-C6 -148°; C8-C9-S10-O11 -143°; C9-S10-N13-C14 64°; S10-N13-C14-N15 164°", "relative_energy_kj_per_mol": 1.7}
{"conformer": "4", "shape": "C1-C2-N4-C5 178°; C2-N4-C5-C6 -5°; C8-C9-S10-O11 -175°; C9-S10-N13-C14 82°; S10-N13-C14-N15 -158°", "relative_energy_kj_per_mol": 3.9}
{"conformer": "5", "shape": "C1-C2-N4-C5 -177°; C2-N4-C5-C6 -2°; C8-C9-S10-O11 -143°; C9-S10-N13-C14 -82°; S10-N13-C14-N15 163°", "relative_energy_kj_per_mol": 4.7}